Conformers of CC(=O)N[C@@H]1CC[C@H](B(O)O)N(C#N)[C@H]1C(N)=O, computed (gas phase, atoms numbered as in the SMILES, hydrogens last, from a machine-learned potential, ±0.1 kcal/mol)

conformer: shape, relative energy (kcal/mol)
1: C1-C2-N4-C5 173°; C2-N4-C5-C6 -80°; C7-C8-B9-O10 -136°; C8-B9-O10-H29 -4°; C8-B9-O11-H30 177°; hydrogen bond O10-H···N14 2.21 Å, 0.00
2: C1-C2-N4-C5 165°; C2-N4-C5-C6 68°; C7-C8-B9-O10 24°; C8-B9-O10-H29 178°; C8-B9-O11-H30 -3°, 1.43
3: C1-C2-N4-C5 -168°; C2-N4-C5-C6 -170°; C7-C8-B9-O10 32°; C8-B9-O10-H29 176°; C8-B9-O11-H30 -180°, 1.75
4: C1-C2-N4-C5 -162°; C2-N4-C5-C6 -137°; C7-C8-B9-O10 62°; C8-B9-O10-H29 180°; C8-B9-O11-H30 -175°, 4.58